# Computed enthalpies of isomers of C11H16O2 (gas phase, 298.15 K, ±1 kJ/mol)

isomer: relative enthalpy (kJ/mol)
- C=CC[C@H]1C=CCC[C@H]1CC(=O)O: 3.1
- C=CC[C@H]1C=CCC[C@@H]1CC(=O)O: 0.0